**Isomers, computed (gas phase, 298.15 K)**

**C9H17F2NO (±1 kJ/mol)**

isomer	relative enthalpy (kJ/mol)
NC[C@@]1(CCO)CC[C@H](C(F)F)C1	6
NC[C@@]1(CCO)CC[C@@H](C(F)F)C1	0

**C10H12N2O3 (±3 kJ/mol)**

isomer	relative enthalpy (kJ/mol)
O=[N+]([O-])N1CCO[C@@H](c2ccccc2)C1	438
COCCC(=N)c1ccc([N+](=O)[O-])cc1	428
CCc1cccc(NC(=O)C[N+](=O)[O-])c1	303
CC(=O)OC[C@@H](N=O)c1ccc(N)cc1	269
Nc1ccc(C[C@@H](CC(=O)O)N=O)cc1	232
CC(=O)CNC(=O)NOc1ccccc1	202
COC(=O)c1cc(C2CC2)nc(OC)n1	170
Nc1ccc([C@@H](N[C@H]2CO2)C(=O)O)cc1	162
CC(=O)ONC(=O)NCc1ccccc1	145
O=C(N[C@@H]1CCOCO1)c1ccncc1	125
CC(=O)OCNC(=O)Cc1ccncc1	25
NC(=O)CC(=O)Nc1cccc(CO)c1	0

**C9H15Br (±0.8 kJ/mol)**

isomer	relative enthalpy (kJ/mol)
Br[C@@H]1CCCC[C@H]1C1CC1	2
Br[C@@H]1CCCC[C@@H]1C1CC1	0

**C12H11NO2 (±1 kJ/mol)**

isomer	relative enthalpy (kJ/mol)
CC(=O)[C@@H](O)/C=C\c1ccc(C#N)cc1	8
CC(=O)[C@@H](O)/C=C/c1ccc(C#N)cc1	0

**C6H10O6 (±0.9 kJ/mol)**

isomer	relative enthalpy (kJ/mol)
O=C(O)CC[C@@H](O)[C@H](O)C(=O)O	2
O=C(O)CC[C@@H](O)[C@@H](O)C(=O)O	0

**C8H11NOSi (±0.9 kJ/mol)**

isomer	relative enthalpy (kJ/mol)
O/C(=C/c1ccncc1)C[SiH3]	7
O/C(=C\c1ccncc1)C[SiH3]	0

**C13H11N3O2 (±3 kJ/mol)**

isomer	relative enthalpy (kJ/mol)
O=[N+]([O-])c1ccc([C@@H]2CN2c2ccncc2)cc1	463
O=[N+]([O-])c1ccc([C@@H]2N[C@H]2c2ccncc2)cc1	450
O=[N+]([O-])c1ccc(C/N=C/c2ccncc2)cc1	408
O=[N+]([O-])c1ccc(/C=N/Cc2ccncc2)cc1	406
O=[N+]([O-])c1ccc(-c2nccc(C3CC3)n2)cc1	397
C=CCc1ccnc(-c2ccc([N+](=O)[O-])cc2)n1	385
N=C(Cc1ccncc1)c1ccc([N+](=O)[O-])cc1	379
NC(=O)c1cccc(C(=O)Nc2cccnc2)c1	0

**C9H12 (±0.8 kJ/mol)**

isomer	relative enthalpy (kJ/mol)
C#CCC/C=C\C(=C)C	17
C#CCC/C=C/C(=C)C	0